Conformers of NC[C@]1(CO)CCC[C@H]([N+](=O)[O-])C1, computed (isolated molecules, atoms numbered as in the SMILES, hydrogens last, ±0.4 kJ/mol)

| conformer | shape | energy above the lowest (kJ/mol) |
| --- | --- | --- |
| 1 | H14-N1-C2-C3 -78°; N1-C2-C3-C4 -60°; C2-C3-C4-O5 71°; C3-C4-O5-H20 -51°; C8-C9-N10-O11 -69°; C2 on C3 equatorial; C4 on C3 axial; N10 on C9 equatorial; hydrogen bond O5-H···N1 1.99 Å | 0.0 |
| 2 | H14-N1-C2-C3 -85°; N1-C2-C3-C4 52°; C2-C3-C4-O5 53°; C3-C4-O5-H20 173°; C8-C9-N10-O11 -59°; C2 on C3 equatorial; C4 on C3 axial; N10 on C9 equatorial | 12.8 |
| 3 | H14-N1-C2-C3 -79°; N1-C2-C3-C4 -63°; C2-C3-C4-O5 176°; C3-C4-O5-H20 -168°; C8-C9-N10-O11 -63°; C2 on C3 equatorial; C4 on C3 axial; N10 on C9 equatorial | 16.9 |
| 4 | H14-N1-C2-C3 47°; N1-C2-C3-C4 -70°; C2-C3-C4-O5 69°; C3-C4-O5-H20 176°; C8-C9-N10-O11 117°; C2 on C3 equatorial; C4 on C3 axial; N10 on C9 equatorial; hydrogen bond N1-H···O5 2.23 Å | 17.3 |
| 5 | H14-N1-C2-C3 -72°; N1-C2-C3-C4 -64°; C2-C3-C4-O5 65°; C3-C4-O5-H20 -43°; C8-C9-N10-O11 -73°; hydrogen bond O5-H···N1 1.96 Å | 20.2 |